Conformers, computed (gas phase, atoms numbered as in the SMILES, hydrogens last, ±0.004 eV)

C1CCC[C@@H]2CC(C[C@H]3CCCNCC3)C[C@H]2CC1:

| conformer | shape | relative energy (eV) |
| --- | --- | --- |
| 1 | C6-C7-C8-C9 57°; C7-C8-C9-C10 63° | 0.000 |
| 2 | C6-C7-C8-C9 82°; C7-C8-C9-C10 170° | 0.057 |
| 3 | C6-C7-C8-C9 170°; C7-C8-C9-C10 -52° | 0.067 |
| 4 | C6-C7-C8-C9 -65°; C7-C8-C9-C10 175° | 0.108 |
| 5 | C6-C7-C8-C9 -68°; C7-C8-C9-C10 175° | 0.112 |

C1CCC[C@H]2C[C@@H](C[C@@H]3CCCNCC3)C[C@H]2CC1:

| conformer | shape | relative energy (eV) |
| --- | --- | --- |
| 1 | C6-C7-C8-C9 -61°; C7-C8-C9-C10 -57° | 0.000 |
| 2 | C6-C7-C8-C9 -68°; C7-C8-C9-C10 -149° | 0.066 |
| 3 | C6-C7-C8-C9 -172°; C7-C8-C9-C10 52° | 0.072 |
| 4 | C6-C7-C8-C9 178°; C7-C8-C9-C10 -174° | 0.086 |
| 5 | C6-C7-C8-C9 180°; C7-C8-C9-C10 59° | 0.095 |

C1CCC[C@H]2C[C@H](C[C@@H]3CCCNCC3)C[C@H]2CC1:

| conformer | shape | relative energy (eV) |
| --- | --- | --- |
| 1 | C6-C7-C8-C9 176°; C7-C8-C9-C10 -72° | 0.000 |
| 2 | C6-C7-C8-C9 69°; C7-C8-C9-C10 -172° | 0.001 |
| 3 | C6-C7-C8-C9 167°; C7-C8-C9-C10 -158° | 0.041 |
| 4 | C6-C7-C8-C9 -179°; C7-C8-C9-C10 -58° | 0.050 |
| 5 | C6-C7-C8-C9 69°; C7-C8-C9-C10 -161° | 0.057 |

C1CCC[C@@H]2C[C@@H]3CNC[C@@]3(CN[C@H]3CCOS3)CCC[C@@H]2CC1:

| conformer | shape | relative energy (eV) |
| --- | --- | --- |
| 1 | C10-C11-C12-N13 61°; C11-C12-N13-C14 -111°; C12-N13-C14-C15 -177° | 0.000 |
| 2 | C10-C11-C12-N13 -57°; C11-C12-N13-C14 -176°; C12-N13-C14-C15 -59° | 0.016 |
| 3 | C10-C11-C12-N13 -55°; C11-C12-N13-C14 172°; C12-N13-C14-C15 178° | 0.040 |
| 4 | C10-C11-C12-N13 -60°; C11-C12-N13-C14 172°; C12-N13-C14-C15 179°; hydrogen bond N13-H···N9 2.14 Å | 0.057 |
| 5 | C10-C11-C12-N13 48°; C11-C12-N13-C14 90°; C12-N13-C14-C15 66° | 0.080 |

C1CCC[C@@H]2C[C@H]3CNC[C@@]3(CN[C@H]3CCOS3)CCC[C@@H]2CC1:

| conformer | shape | relative energy (eV) |
| --- | --- | --- |
| 1 | C10-C11-C12-N13 -161°; C11-C12-N13-C14 176°; C12-N13-C14-C15 179° | 0.000 |
| 2 | C10-C11-C12-N13 -57°; C11-C12-N13-C14 174°; C12-N13-C14-C15 -71°; hydrogen bond N9-H···N13 2.26 Å | 0.023 |
| 3 | C10-C11-C12-N13 -56°; C11-C12-N13-C14 177°; C12-N13-C14-C15 170°; hydrogen bond N9-H···N13 2.26 Å | 0.090 |
| 4 | C10-C11-C12-N13 -155°; C11-C12-N13-C14 172°; C12-N13-C14-C15 173° | 0.094 |
| 5 | C10-C11-C12-N13 55°; C11-C12-N13-C14 102°; C12-N13-C14-C15 59° | 0.170 |

C1CCC[C@@H]2C[C@H]3CNC[C@@]3(CN[C@H]3CCOS3)CCC[C@H]2CC1:

| conformer | shape | relative energy (eV) |
| --- | --- | --- |
| 1 | C10-C11-C12-N13 72°; C11-C12-N13-C14 -178°; C12-N13-C14-C15 -180° | 0.000 |
| 2 | C10-C11-C12-N13 -60°; C11-C12-N13-C14 163°; C12-N13-C14-C15 88° | 0.117 |
| 3 | C10-C11-C12-N13 68°; C11-C12-N13-C14 178°; C12-N13-C14-C15 -70° | 0.148 |
| 4 | C10-C11-C12-N13 -176°; C11-C12-N13-C14 -180°; C12-N13-C14-C15 -178° | 0.166 |
| 5 | C10-C11-C12-N13 59°; C11-C12-N13-C14 170°; C12-N13-C14-C15 -62° | 0.296 |